# Bonds broken and formed, computed (gas phase, 298.15 K, bond dissociation enthalpies in kJ/mol, ±2 kJ/mol)

N#CCCN=O + OO (hydrogen peroxide) → O (water) + N#CCC(O)N=O
Broken: H-C in N#CCCN=O 297.9, O-O in OO (hydrogen peroxide) 209.5
Formed: H-O in O (water) 496.4, C-O in N#CCC(O)N=O 293.0
ΔH = 507.4 - 789.4 = -282.0 kJ/mol

N#Cc1ccc(CCN=O)cc1 + Br (hydrogen bromide) → O=NCBr + Cc1ccc(C#N)cc1
Broken: C-C in N#Cc1ccc(CCN=O)cc1 197.3, Br-H in Br (hydrogen bromide) 364.7
Formed: C-Br in O=NCBr 154.7, C-H in Cc1ccc(C#N)cc1 373.2
ΔH = 562.0 - 527.9 = 34.1 kJ/mol